Isomers of C12H13ClO3S, computed (gas phase, 298.15 K, machine-learned potential, ±0.012 eV)

{"isomer": "CS(=O)(=O)[C@H]1CC[C@H](c2ccc(Cl)cc2)C1=O", "delta_h_relative_to_the_lowest_isomer_listed_ev": 0.061}
{"isomer": "CS(=O)(=O)[C@H]1CC[C@@H](c2ccc(Cl)cc2)C1=O", "delta_h_relative_to_the_lowest_isomer_listed_ev": 0.000}